Calculated tautomeric equilibria (isolated molecules, 298.15 K, ±0.4 kcal/mol):

tautomer A,tautomer B,ΔH (A to B) (kcal/mol),ΔG (A to B) (kcal/mol),B at equilibrium (%)
FC(F)(F)c1cc[nH]n1,FC(F)(F)c1ccn[nH]1,1.4,1.3,10
FC(F)c1cc(Cl)[nH]n1,FC(F)c1cc(Cl)n[nH]1,0.9,1.0,16
FC(F)c1cc[nH]n1,FC(F)c1ccn[nH]1,2.0,2.0,3
Fc1cc(Br)n[nH]1,Fc1cc(Br)[nH]n1,-2.6,-2.6,99